Enthalpies of isomers, calculated (gas phase, 298.15 K, machine-learned potential, ±1.7 kJ/mol)

C15H20N4O3Si:

{"isomer": "C=C(/C=N/O)n1cc2c(O)ccc([Si](C)(C)CNC(C)=O)c2n1", "relative_enthalpy_kj_per_mol": 0.0}
{"isomer": "C=C(/C=N\\O)n1cc2c(O)ccc([Si](C)(C)CNC(C)=O)c2n1", "relative_enthalpy_kj_per_mol": 9.2}

C5H7NO3:

{"isomer": "N#CC[C@H](O)CC(=O)O", "relative_enthalpy_kj_per_mol": 0.0}
{"isomer": "C#CC[C@H](O)CON=O", "relative_enthalpy_kj_per_mol": 472.4}
{"isomer": "O=CC/C=C/C[N+](=O)[O-]", "relative_enthalpy_kj_per_mol": 384.7}
{"isomer": "CC(=O)/C=N/OC(C)=O", "relative_enthalpy_kj_per_mol": 184.4}
{"isomer": "CC(=O)OOCCC#N", "relative_enthalpy_kj_per_mol": 291.9}

C8H13FO2:

{"isomer": "CC(=O)CC[C@H](CF)CC=O", "relative_enthalpy_kj_per_mol": 125.9}
{"isomer": "CC(C)[C@H]1C(=O)OC[C@@H]1CF", "relative_enthalpy_kj_per_mol": 69.7}
{"isomer": "CC(C)COC(=O)/C=C/CF", "relative_enthalpy_kj_per_mol": 127.9}
{"isomer": "O=C(O)C[C@@H]1CC[C@H](F)CC1", "relative_enthalpy_kj_per_mol": 0.0}
{"isomer": "C=C(CF)CO/C=C\\CCO", "relative_enthalpy_kj_per_mol": 284.0}
{"isomer": "COC(=O)[C@@H]1CC[C@@H](F)CC1", "relative_enthalpy_kj_per_mol": 47.4}
{"isomer": "F[C@H]1OCC[C@@H]2CCOC[C@H]21", "relative_enthalpy_kj_per_mol": 123.4}
{"isomer": "C=C[C@H](CCO)OC/C=C\\F", "relative_enthalpy_kj_per_mol": 286.5}